Distorted molecules, calculated positions (Å) and forces (eV/Å, ±0.009). Atoms in the order of the SMILES, hydrogens last

C=C[C@H](O)/C=C\C(=O)C(C)C

Energy above the relaxed shape: 0.51 eV

{"atoms": ["C", "C", "C", "O", "C", "C", "C", "O", "C", "C", "C", "H", "H", "H", "H", "H", "H", "H", "H", "H", "H", "H", "H", "H", "H"],
 "positions": [[-0.91, 1.79, -4.17], [-0.79, 2.02, -2.87], [-0.24, 1.03, -1.88], [0.15, -0.23, -2.47], [-1.24, 0.79, -0.77], [-0.99, 0.16, 0.39], [0.33, -0.39, 0.78], [1.22, -0.6, -0.04], [0.51, -0.71, 2.24], [1.98, -0.78, 2.62], [-0.19, -2.05, 2.52], [-0.6, 0.84, -4.59], [-1.31, 2.54, -4.83], [-1.1, 2.97, -2.45], [0.66, 1.46, -1.43], [0.62, -0.66, -1.9], [-2.25, 1.16, -0.93], [-1.78, 0.07, 1.12], [0.01, 0.07, 2.82], [2.49, 0.17, 2.42], [2.49, -1.55, 2.05], [2.09, -1.0, 3.68], [-1.24, -2.02, 2.25], [0.29, -2.84, 1.95], [-0.12, -2.29, 3.58]],
 "forces": [[-0.01, 0.01, -0.02], [0.13, -0.46, -0.24], [0.66, -0.99, 0.46], [-5.46, 5.32, -6.32], [0.01, 0.02, 0.0], [-0.02, 0.04, -0.06], [0.09, -0.05, -0.02], [0.0, 0.03, 0.18], [-0.02, 0.01, 0.01], [0.01, -0.01, 0.01], [0.03, 0.0, 0.01], [0.01, -0.02, 0.01], [0.01, -0.01, -0.01], [0.03, -0.05, 0.06], [-0.09, 0.09, 0.02], [4.68, -3.95, 5.91], [0.0, 0.0, 0.0], [0.0, 0.0, -0.01], [0.01, -0.01, 0.0], [0.0, 0.0, 0.0], [0.0, 0.0, 0.0], [0.0, 0.0, -0.01], [-0.02, 0.0, 0.0], [-0.01, 0.0, 0.0], [0.0, 0.0, 0.01]]}

C=CCOC(=O)OCOC(C)=O

Energy above the relaxed shape: 5.29 eV

{"atoms": ["C", "C", "C", "O", "C", "O", "O", "C", "O", "C", "C", "O", "H", "H", "H", "H", "H", "H", "H", "H", "H", "H"],
 "positions": [[2.01, -0.14, -2.85], [2.54, 0.36, -1.5], [3.0, -0.47, -0.51], [1.97, -0.23, 0.72], [0.93, -0.75, 0.59], [0.63, -1.74, -0.04], [0.1, -0.32, 1.6], [-1.11, -0.91, 1.87], [-1.96, -0.24, 0.88], [-2.57, 0.95, 1.36], [-3.26, 1.36, 0.29], [-2.34, 1.29, 2.47], [1.88, 0.34, -3.62], [1.82, -1.23, -2.87], [2.56, 1.32, -1.54], [3.88, -0.2, -0.13], [2.88, -1.49, -0.79], [-0.98, -1.92, 1.55], [-1.3, -0.78, 2.95], [-4.15, 0.78, -0.09], [-3.85, 2.38, 0.63], [-2.73, 1.72, -0.66]],
 "forces": [[3.35, -5.0, 13.35], [-3.55, -4.29, -9.68], [-4.43, -2.03, 1.78], [10.84, 5.28, -0.61], [-9.41, -6.64, 1.43], [-0.31, -0.11, -1.41], [1.99, 1.95, 1.12], [0.54, 0.72, -2.22], [-0.61, -0.98, 2.37], [4.69, -5.37, 2.13], [-7.01, 7.16, -5.45], [-0.71, 1.42, 0.97], [-1.44, 5.42, -7.23], [0.21, 0.42, -0.19], [0.7, 5.91, 0.68], [3.54, 0.86, 1.99], [0.19, -0.89, 0.25], [-0.87, -0.97, -0.07], [-0.5, 0.26, -0.89], [1.51, -0.01, 0.82], [1.4, -2.18, -0.84], [-0.1, -0.95, 1.69]]}

O=C(O)CC1CCCC1

Energy above the relaxed shape: 1.68 eV

{"atoms": ["O", "C", "O", "C", "C", "C", "C", "C", "C", "H", "H", "H", "H", "H", "H", "H", "H", "H", "H", "H", "H"],
 "positions": [[2.11, 2.06, -0.42], [1.72, 1.4, -1.42], [2.44, 1.37, -2.51], [0.51, 0.53, -1.54], [-0.26, 0.23, -0.1], [0.57, -0.52, 0.89], [-0.45, -0.93, 1.9], [-1.77, -0.81, 1.29], [-1.47, -0.44, -0.19], [3.22, 1.9, -2.43], [-0.29, 0.99, -2.17], [0.79, -0.44, -1.9], [-0.38, 1.25, 0.4], [0.96, -1.38, 0.4], [1.55, -0.02, 1.34], [-0.43, -0.23, 2.77], [-0.24, -1.88, 2.33], [-2.33, -1.76, 1.31], [-2.43, -0.07, 1.66], [-2.3, 0.16, -0.79], [-1.35, -1.38, -0.92]],
 "forces": [[-1.46, -1.78, -2.38], [0.9, 2.07, 3.87], [0.02, -0.85, -2.14], [-2.65, -0.18, 2.49], [5.94, 5.92, -1.07], [2.69, 0.52, 0.69], [1.3, 1.15, 3.33], [-2.42, -1.83, -2.79], [-5.18, -2.88, -3.33], [0.52, 0.56, 0.48], [1.03, -0.33, 0.11], [0.13, -0.28, -0.62], [-0.18, -1.05, -0.88], [0.31, -1.05, -0.48], [-2.29, -0.53, -1.02], [0.25, -0.41, -0.56], [-0.01, -0.7, 0.08], [0.14, 0.43, 0.11], [-0.3, 0.78, 0.74], [1.43, -1.02, 1.58], [-0.18, 1.48, 1.79]]}

C[Si](C)(C)[C@H]1C(=O)OC[C@H]1N

Energy above the relaxed shape: 1.80 eV

{"atoms": ["C", "Si", "C", "C", "C", "C", "O", "O", "C", "C", "N", "H", "H", "H", "H", "H", "H", "H", "H", "H", "H", "H", "H", "H", "H", "H"],
 "positions": [[0.15, -2.43, -0.27], [0.41, -0.85, 0.79], [2.13, -0.31, 0.83], [-0.17, -1.23, 2.47], [-0.79, 0.44, 0.05], [-0.61, 1.77, 0.58], [-0.28, 2.13, 1.59], [-0.82, 2.7, -0.34], [-1.37, 2.05, -1.55], [-0.8, 0.65, -1.51], [0.58, 0.53, -2.11], [0.75, -3.2, 0.11], [0.46, -2.22, -1.34], [-0.89, -2.74, -0.32], [2.57, -0.2, -0.17], [2.17, 0.65, 1.27], [2.76, -0.99, 1.31], [0.4, -1.94, 2.96], [-1.3, -1.59, 2.51], [-0.15, -0.36, 3.09], [-1.78, 0.15, 0.34], [-1.04, 2.75, -2.44], [-2.5, 2.01, -1.43], [-1.53, 0.0, -1.94], [1.14, 1.21, -1.59], [0.46, 0.78, -2.96]],
 "forces": [[0.14, 2.26, -1.59], [-1.68, -1.34, -1.49], [0.16, 0.71, -1.99], [-3.44, 0.31, 0.08], [0.6, -1.83, -1.58], [-1.63, -0.72, -6.5], [2.88, 2.09, 9.59], [-1.18, 0.42, -3.07], [-0.02, 2.43, -0.52], [0.82, 0.26, 1.15], [-0.7, -1.81, 8.3], [0.74, -1.28, 0.48], [-0.25, -0.26, 1.23], [-0.23, -0.11, 0.23], [-0.27, -0.03, -0.01], [0.25, 0.96, 0.79], [0.98, -1.07, 1.2], [1.12, -1.59, 0.81], [2.12, 0.56, -0.28], [0.02, 0.77, 0.38], [-0.56, -0.43, 0.19], [-0.86, -1.69, 1.68], [1.28, 0.22, -0.34], [0.12, -0.76, -0.64], [-0.1, -0.35, -0.76], [-0.3, 2.29, -7.33]]}

C#CCO[SiH2]C#CC

Energy above the relaxed shape: 1.99 eV

{"atoms": ["C", "C", "C", "O", "Si", "C", "C", "C", "H", "H", "H", "H", "H", "H", "H", "H"],
 "positions": [[-1.8, 2.76, 0.66], [-0.77, 2.44, 0.44], [0.7, 2.04, 0.14], [1.29, 1.3, 1.14], [0.67, -0.22, 1.61], [0.44, -1.18, 0.22], [0.12, -1.88, -0.79], [-0.12, -2.66, -1.91], [-2.89, 3.05, 0.9], [0.68, 1.38, -0.76], [1.19, 2.85, -0.06], [1.76, -0.75, 2.51], [-0.55, -0.06, 2.48], [-1.03, -3.24, -1.88], [0.64, -3.41, -2.12], [-0.22, -2.03, -2.9]],
 "forces": [[-16.39, 4.81, 3.56], [15.56, -4.57, -3.2], [-5.63, -5.42, -0.08], [-0.12, -1.34, 1.57], [1.5, 2.94, 2.95], [-1.85, -4.02, -5.68], [1.71, 3.67, 5.36], [-0.4, -0.61, -4.57], [2.71, -0.68, -0.63], [-0.18, 0.8, 0.18], [3.38, 5.09, -1.0], [-0.44, 0.14, -0.47], [0.26, -0.07, -0.55], [-0.69, -0.06, 0.38], [0.31, 0.26, 0.22], [0.27, -0.94, 1.95]]}

Nc1ccc(-c2cc(Cl)[nH]n2)cc1

Energy above the relaxed shape: 0.36 eV

{"atoms": ["N", "C", "C", "C", "C", "C", "C", "C", "Cl", "N", "N", "C", "C", "H", "H", "H", "H", "H", "H", "H", "H"],
 "positions": [[0.19, -2.77, -2.95], [0.12, -1.86, -1.93], [0.95, -0.73, -1.93], [0.85, 0.25, -0.89], [-0.08, 0.07, 0.15], [-0.2, 1.08, 1.19], [0.49, 2.27, 1.28], [0.03, 2.84, 2.49], [0.41, 4.33, 3.25], [-0.85, 1.96, 2.97], [-0.97, 0.86, 2.24], [-0.92, -1.08, 0.16], [-0.8, -1.99, -0.85], [1.04, -2.78, -3.41], [-0.18, -3.7, -2.71], [1.65, -0.62, -2.71], [1.51, 1.08, -0.96], [1.22, 2.75, 0.63], [-1.37, 2.08, 3.81], [-1.62, -1.18, 0.95], [-1.49, -2.89, -0.85]],
 "forces": [[-2.18, -1.51, 0.68], [-0.17, 1.02, 1.56], [-0.8, 0.79, 1.69], [-1.05, -2.57, -0.95], [0.12, -0.13, -0.53], [0.39, -1.01, -0.3], [0.44, 2.1, 0.98], [0.81, -0.06, -1.57], [-0.2, -0.51, -0.16], [-0.2, 0.49, 1.29], [-0.7, -0.22, -0.22], [1.39, 1.09, -0.84], [-0.88, -1.77, -0.93], [1.53, -0.22, -0.92], [0.53, 0.99, -0.37], [0.58, 0.21, -0.58], [0.44, 0.81, 0.21], [-0.31, -0.33, 0.12], [-0.21, -0.1, 0.36], [-0.47, -0.15, 0.5], [0.94, 1.08, -0.01]]}

O=C[C@H](Br)/C=C/[SiH3]

Energy above the relaxed shape: 0.43 eV

{"atoms": ["O", "C", "C", "Br", "C", "C", "Si", "H", "H", "H", "H", "H", "H", "H"],
 "positions": [[-1.04, 0.53, 3.21], [-1.45, 0.44, 2.08], [-0.7, 1.05, 0.91], [-2.12, 2.28, 0.17], [-0.29, 0.05, -0.07], [0.97, -0.04, -0.61], [1.49, -1.24, -1.91], [-2.3, -0.16, 1.78], [0.08, 1.63, 1.33], [-1.2, -0.51, -0.49], [1.72, 0.71, -0.1], [1.97, -0.54, -3.07], [0.31, -2.01, -2.14], [2.48, -2.15, -1.33]],
 "forces": [[-0.32, 0.06, -0.04], [0.98, -0.14, -0.17], [-1.03, 0.21, 0.96], [0.64, -0.33, 0.03], [-0.36, -0.57, -2.19], [-0.04, 1.86, 2.14], [0.19, -0.11, 1.17], [-0.64, -0.24, 0.15], [0.56, 0.65, -0.08], [1.6, 0.34, 0.45], [-1.32, -1.5, -1.13], [0.3, 0.26, -0.64], [-0.81, -0.54, -0.5], [0.24, 0.06, -0.16]]}

CC(C)(C)N[C@H](OC(F)(F)F)C(=O)O

Energy above the relaxed shape: 10.59 eV

{"atoms": ["C", "C", "C", "C", "N", "C", "O", "C", "F", "F", "F", "C", "O", "O", "H", "H", "H", "H", "H", "H", "H", "H", "H", "H", "H", "H"],
 "positions": [[0.71, 0.64, -1.79], [-0.6, 0.88, -0.84], [-0.23, 1.94, -0.01], [-1.74, 0.94, -1.95], [-0.8, -0.42, -0.26], [-0.03, -0.89, 0.85], [1.59, -0.97, 0.33], [2.43, -1.01, 1.55], [1.87, -1.68, 2.46], [3.39, -1.44, 0.95], [2.4, 0.37, 2.01], [-0.51, -2.08, 1.22], [-0.57, -3.15, 0.53], [-0.98, -2.01, 2.41], [0.89, 0.01, -2.53], [1.58, 0.72, -1.2], [0.86, 2.02, -2.32], [0.44, 1.8, 0.79], [-0.47, 2.92, -0.29], [-1.46, 1.92, 0.92], [-1.81, 0.35, -2.7], [-1.73, 2.04, -2.46], [-2.53, 1.12, -1.49], [-0.77, -1.39, -0.89], [0.08, -0.11, 1.4], [-1.54, -3.0, 2.74]],
 "forces": [[-0.19, 8.84, 2.37], [1.99, -5.02, -7.85], [-5.52, 1.13, 5.11], [6.24, 8.17, 1.78], [-0.02, -5.62, 0.87], [3.51, 3.5, -8.91], [-3.06, -0.26, 3.58], [-7.27, 5.47, -5.57], [0.32, -1.82, 2.57], [6.78, -1.5, 1.03], [1.45, -2.69, -0.3], [-2.0, -9.23, -0.4], [0.32, 3.31, 1.41], [-3.36, -3.94, 3.9], [-0.41, -3.02, -3.26], [0.84, -0.35, 0.86], [-0.47, -3.87, 0.82], [1.33, -0.09, 0.21], [0.49, 1.25, -0.91], [2.72, 0.04, -1.91], [0.2, -4.58, -4.23], [0.8, -2.31, 0.83], [-7.29, 0.3, 3.99], [-0.5, 3.83, 1.0], [0.43, 4.23, 4.92], [2.65, 4.21, -1.9]]}